## Bond strengths, calculated (isolated molecules, 298.15 K, ±2 kJ/mol)

### C#CC1CC(CN)OC1=O

{"bond": "C-H", "radicals_formed": "[C]#CC1CC(CN)OC1=O + [H] (hydrogen atom)", "bond_dissociation_enthalpy_kj_per_mol": 559}
{"bond": "C-C", "radicals_formed": "[C]#C + NCC1C[CH]C(=O)O1", "bond_dissociation_enthalpy_kj_per_mol": 487}
{"bond": "N-H", "radicals_formed": "C#CC1CC(C[NH])OC1=O + [H] (hydrogen atom)", "bond_dissociation_enthalpy_kj_per_mol": 424}
{"bond": "C-H", "radicals_formed": "C#CC1[CH]C(CN)OC1=O + [H] (hydrogen atom)", "bond_dissociation_enthalpy_kj_per_mol": 420}
{"bond": "C-H", "radicals_formed": "C#CC1C[C](CN)OC1=O + [H] (hydrogen atom)", "bond_dissociation_enthalpy_kj_per_mol": 408}
{"bond": "C-H", "radicals_formed": "C#CC1CC([CH]N)OC1=O + [H] (hydrogen atom)", "bond_dissociation_enthalpy_kj_per_mol": 385}
{"bond": "C-N", "radicals_formed": "C#CC1CC([CH2])OC1=O + [NH2] (amino radical)", "bond_dissociation_enthalpy_kj_per_mol": 368}
{"bond": "C-C", "radicals_formed": "C#CC1C[CH]OC1=O + [CH2]N", "bond_dissociation_enthalpy_kj_per_mol": 350}
{"bond": "C-H", "radicals_formed": "C#C[C]1CC(CN)OC1=O + [H] (hydrogen atom)", "bond_dissociation_enthalpy_kj_per_mol": 348}

### C#CC1CC(Cc2ccccc2)C(=O)O1

{"bond": "C-H", "radicals_formed": "[C]#CC1CC(Cc2ccccc2)C(=O)O1 + [H] (hydrogen atom)", "bond_dissociation_enthalpy_kj_per_mol": 559}
{"bond": "C-C", "radicals_formed": "[C]#C + O=C1O[CH]CC1Cc1ccccc1", "bond_dissociation_enthalpy_kj_per_mol": 504}
{"bond": "C-H", "radicals_formed": "C#CC1CC(Cc2cc[c]cc2)C(=O)O1 + [H] (hydrogen atom)", "bond_dissociation_enthalpy_kj_per_mol": 472}
{"bond": "C-H", "radicals_formed": "C#CC1CC(Cc2[c]cccc2)C(=O)O1 + [H] (hydrogen atom)", "bond_dissociation_enthalpy_kj_per_mol": 472}
{"bond": "C-H", "radicals_formed": "C#CC1CC(Cc2c[c]ccc2)C(=O)O1 + [H] (hydrogen atom)", "bond_dissociation_enthalpy_kj_per_mol": 471}
{"bond": "C-C", "radicals_formed": "C#CC1CC([CH2])C(=O)O1 + [c]1ccccc1 (phenyl radical)", "bond_dissociation_enthalpy_kj_per_mol": 436}
{"bond": "C-H", "radicals_formed": "C#CC1[CH]C(Cc2ccccc2)C(=O)O1 + [H] (hydrogen atom)", "bond_dissociation_enthalpy_kj_per_mol": 419}
{"bond": "C-H", "radicals_formed": "C#CC1C[C](Cc2ccccc2)C(=O)O1 + [H] (hydrogen atom)", "bond_dissociation_enthalpy_kj_per_mol": 384}
{"bond": "C-H", "radicals_formed": "C#CC1CC([CH]c2ccccc2)C(=O)O1 + [H] (hydrogen atom)", "bond_dissociation_enthalpy_kj_per_mol": 380}
{"bond": "C-H", "radicals_formed": "C#C[C]1CC(Cc2ccccc2)C(=O)O1 + [H] (hydrogen atom)", "bond_dissociation_enthalpy_kj_per_mol": 362}
{"bond": "C-C", "radicals_formed": "C#CC1C[CH]C(=O)O1 + [CH2]c1ccccc1 (benzyl radical)", "bond_dissociation_enthalpy_kj_per_mol": 311}

### C#CC1CC(Cc2ccccc2)OC1=O

{"bond": "C-H", "radicals_formed": "[C]#CC1CC(Cc2ccccc2)OC1=O + [H] (hydrogen atom)", "bond_dissociation_enthalpy_kj_per_mol": 559}
{"bond": "C-C", "radicals_formed": "[C]#C + O=C1[CH]CC(Cc2ccccc2)O1", "bond_dissociation_enthalpy_kj_per_mol": 491}
{"bond": "C-H", "radicals_formed": "C#CC1CC(Cc2cc[c]cc2)OC1=O + [H] (hydrogen atom)", "bond_dissociation_enthalpy_kj_per_mol": 473}
{"bond": "C-H", "radicals_formed": "C#CC1CC(Cc2c[c]ccc2)OC1=O + [H] (hydrogen atom)", "bond_dissociation_enthalpy_kj_per_mol": 472}
{"bond": "C-H", "radicals_formed": "C#CC1CC(Cc2[c]cccc2)OC1=O + [H] (hydrogen atom)", "bond_dissociation_enthalpy_kj_per_mol": 470}
{"bond": "C-C", "radicals_formed": "C#CC1CC([CH2])OC1=O + [c]1ccccc1 (phenyl radical)", "bond_dissociation_enthalpy_kj_per_mol": 441}
{"bond": "C-H", "radicals_formed": "C#CC1[CH]C(Cc2ccccc2)OC1=O + [H] (hydrogen atom)", "bond_dissociation_enthalpy_kj_per_mol": 419}
{"bond": "C-H", "radicals_formed": "C#CC1C[C](Cc2ccccc2)OC1=O + [H] (hydrogen atom)", "bond_dissociation_enthalpy_kj_per_mol": 406}
{"bond": "C-H", "radicals_formed": "C#CC1CC([CH]c2ccccc2)OC1=O + [H] (hydrogen atom)", "bond_dissociation_enthalpy_kj_per_mol": 383}
{"bond": "C-H", "radicals_formed": "C#C[C]1CC(Cc2ccccc2)OC1=O + [H] (hydrogen atom)", "bond_dissociation_enthalpy_kj_per_mol": 350}
{"bond": "C-C", "radicals_formed": "C#CC1C[CH]OC1=O + [CH2]c1ccccc1 (benzyl radical)", "bond_dissociation_enthalpy_kj_per_mol": 331}

### C#CC1CC(Cl)OC1=O

{"bond": "C-H", "radicals_formed": "[C]#CC1CC(Cl)OC1=O + [H] (hydrogen atom)", "bond_dissociation_enthalpy_kj_per_mol": 561}
{"bond": "C-C", "radicals_formed": "[C]#C + O=C1[CH]CC(Cl)O1", "bond_dissociation_enthalpy_kj_per_mol": 490}
{"bond": "C-H", "radicals_formed": "C#CC1[CH]C(Cl)OC1=O + [H] (hydrogen atom)", "bond_dissociation_enthalpy_kj_per_mol": 422}
{"bond": "C-H", "radicals_formed": "C#CC1C[C](Cl)OC1=O + [H] (hydrogen atom)", "bond_dissociation_enthalpy_kj_per_mol": 411}
{"bond": "C-H", "radicals_formed": "C#C[C]1CC(Cl)OC1=O + [H] (hydrogen atom)", "bond_dissociation_enthalpy_kj_per_mol": 352}
{"bond": "C-Cl", "radicals_formed": "C#CC1C[CH]OC1=O + [Cl] (chlorine atom)", "bond_dissociation_enthalpy_kj_per_mol": 349}

### C#CC1CC(F)C(=O)O1

{"bond": "C-H", "radicals_formed": "[C]#CC1CC(F)C(=O)O1 + [H] (hydrogen atom)", "bond_dissociation_enthalpy_kj_per_mol": 560}
{"bond": "C-C", "radicals_formed": "[C]#C + O=C1O[CH]CC1F", "bond_dissociation_enthalpy_kj_per_mol": 503}
{"bond": "C-F", "radicals_formed": "C#CC1C[CH]C(=O)O1 + [F] (fluorine atom)", "bond_dissociation_enthalpy_kj_per_mol": 433}
{"bond": "C-H", "radicals_formed": "C#CC1[CH]C(F)C(=O)O1 + [H] (hydrogen atom)", "bond_dissociation_enthalpy_kj_per_mol": 425}
{"bond": "C-H", "radicals_formed": "C#CC1C[C](F)C(=O)O1 + [H] (hydrogen atom)", "bond_dissociation_enthalpy_kj_per_mol": 393}
{"bond": "C-H", "radicals_formed": "C#C[C]1CC(F)C(=O)O1 + [H] (hydrogen atom)", "bond_dissociation_enthalpy_kj_per_mol": 362}

### C#CC1CC(N(C)C)C(=O)O1

{"bond": "C-H", "radicals_formed": "[C]#CC1CC(N(C)C)C(=O)O1 + [H] (hydrogen atom)", "bond_dissociation_enthalpy_kj_per_mol": 559}
{"bond": "C-C", "radicals_formed": "[C]#C + CN(C)C1C[CH]OC1=O", "bond_dissociation_enthalpy_kj_per_mol": 503}
{"bond": "C-H", "radicals_formed": "C#CC1[CH]C(N(C)C)C(=O)O1 + [H] (hydrogen atom)", "bond_dissociation_enthalpy_kj_per_mol": 418}
{"bond": "C-H", "radicals_formed": "C#CC1CC(N([CH2])C)C(=O)O1 + [H] (hydrogen atom)", "bond_dissociation_enthalpy_kj_per_mol": 389}
{"bond": "C-H", "radicals_formed": "C#C[C]1CC(N(C)C)C(=O)O1 + [H] (hydrogen atom)", "bond_dissociation_enthalpy_kj_per_mol": 360}
{"bond": "C-H", "radicals_formed": "C#CC1C[C](N(C)C)C(=O)O1 + [H] (hydrogen atom)", "bond_dissociation_enthalpy_kj_per_mol": 336}
{"bond": "C-N", "radicals_formed": "C#CC1CC([N]C)C(=O)O1 + [CH3] (methyl radical)", "bond_dissociation_enthalpy_kj_per_mol": 324}
{"bond": "C-N", "radicals_formed": "C#CC1C[CH]C(=O)O1 + C[N]C", "bond_dissociation_enthalpy_kj_per_mol": 308}